Conformers of C=C[C@@H](OC(=O)C[C@@H]1CO1)C1CCC1 (computed, gas phase, atoms numbered as in the SMILES, hydrogens last, from a machine-learned potential, ±0.1 kcal/mol):

{"conformer": "1", "shape": "C1-C2-C3-O4 116°; C2-C3-O4-C5 -86°; C3-O4-C5-O6 -3°; O4-C5-C7-C8 172°; C5-C7-C8-C9 -96°", "relative_energy_kcal_per_mol": 0.00}
{"conformer": "2", "shape": "C1-C2-C3-O4 119°; C2-C3-O4-C5 -92°; C3-O4-C5-O6 2°; O4-C5-C7-C8 105°; C5-C7-C8-C9 36°", "relative_energy_kcal_per_mol": 0.01}
{"conformer": "3", "shape": "C1-C2-C3-O4 0°; C2-C3-O4-C5 -136°; C3-O4-C5-O6 0°; O4-C5-C7-C8 -161°; C5-C7-C8-C9 153°", "relative_energy_kcal_per_mol": 0.47}
{"conformer": "4", "shape": "C1-C2-C3-O4 126°; C2-C3-O4-C5 -128°; C3-O4-C5-O6 -1°; O4-C5-C7-C8 -163°; C5-C7-C8-C9 152°", "relative_energy_kcal_per_mol": 0.68}
{"conformer": "5", "shape": "C1-C2-C3-O4 -1°; C2-C3-O4-C5 -139°; C3-O4-C5-O6 0°; O4-C5-C7-C8 42°; C5-C7-C8-C9 -96°", "relative_energy_kcal_per_mol": 0.81}